**Calculated enthalpies of homolysis (gas phase, 298.15 K, from a machine-learned potential, ±0.02 eV)**

NCCS(=O)(=O)O

bond: radicals formed, enthalpy of homolysis (eV)
O-H: NCCS([O])(=O)=O + hydrogen atom ([H]), 4.914
C-H: NC[CH]S(=O)(=O)O + hydrogen atom ([H]), 4.452
N-H: [NH]CCS(=O)(=O)O + hydrogen atom ([H]), 4.411
O-S: NCC[S](=O)=O + hydroxyl radical ([OH]), 4.115
C-H: N[CH]CS(=O)(=O)O + hydrogen atom ([H]), 4.084
C-C: [CH2]N + [CH2]S(=O)(=O)O, 3.964
C-N: amino radical ([NH2]) + [CH2]CS(=O)(=O)O, 3.963
C-S: [CH2]CN + O=[S](=O)O, 3.682

CN(C=O)CP(C)C

C-H: [CH2]P(C)CN(C)C=O + hydrogen atom ([H]), 4.263
C-H: CN([C]=O)CP(C)C + hydrogen atom ([H]), 4.097
C-H: [CH2]N(C=O)CP(C)C + hydrogen atom ([H]), 4.058
C-N: C[N]CP(C)C + formyl radical ([CH]=O), 4.022
C-H: CN([CH]P(C)C)C=O + hydrogen atom ([H]), 3.920
C-N: C[N]C=O + [CH2]P(C)C, 3.806
C-N: methyl radical ([CH3]) + CP(C)C[N]C=O, 3.796
C-P: C[P]CN(C)C=O + methyl radical ([CH3]), 3.236
C-P: [CH2]N(C)C=O + C[P]C, 2.841